Calculated bond dissociation enthalpies (gas phase, 298.15 K, machine-learned potential, ±0.6 kcal/mol)

COCC(=O)N(C)CCc1ccccc1:

| bond | radicals formed | bond dissociation enthalpy (kcal/mol) |
| --- | --- | --- |
| C-C | [CH2]N(C)C(=O)COC + [CH2]c1ccccc1 | 71.8 |
| C-C | [CH2]OC + CN([C]=O)CCc1ccccc1 | 80.6 |
| C-O | C[O] + [CH2]C(=O)N(C)CCc1ccccc1 | 80.6 |
| C-O | [CH3] + CN(CCc1ccccc1)C(=O)C[O] | 83.7 |
| C-H | COCC(=O)N(C)C[CH]c1ccccc1 + [H] | 90.3 |
| C-N | COCC(=O)[N]CCc1ccccc1 + [CH3] | 90.5 |
| C-H | CO[CH]C(=O)N(C)CCc1ccccc1 + [H] | 90.7 |
| C-N | COC[C]=O + C[N]CCc1ccccc1 | 91.6 |
| C-N | C[N]C(=O)COC + [CH2]Cc1ccccc1 | 92.2 |
| C-H | [CH2]N(CCc1ccccc1)C(=O)COC + [H] | 93.3 |
| C-H | COCC(=O)N(C)[CH]Cc1ccccc1 + [H] | 95.9 |
| C-H | [CH2]OCC(=O)N(C)CCc1ccccc1 + [H] | 96.6 |
| C-C | [CH2]CN(C)C(=O)COC + [c]1ccccc1 | 104.8 |
| C-H | COCC(=O)N(C)CCc1[c]cccc1 + [H] | 112.4 |
| C-H | COCC(=O)N(C)CCc1c[c]ccc1 + [H] | 112.5 |
| C-H | COCC(=O)N(C)CCc1cc[c]cc1 + [H] | 112.9 |

CSc1ccc(C(=O)O)cc1:

| bond | radicals formed | bond dissociation enthalpy (kcal/mol) |
| --- | --- | --- |
| C-S | [CH3] + O=C(O)c1ccc([S])cc1 | 69.0 |
| C-S | C[S] + O=C(O)c1cc[c]cc1 | 87.1 |
| C-H | [CH2]Sc1ccc(C(=O)O)cc1 + [H] | 94.5 |
| C-C | CSc1cc[c]cc1 + O=[C]O | 108.3 |
| O-H | CSc1ccc(C([O])=O)cc1 + [H] | 109.4 |
| C-O | CSc1ccc([C]=O)cc1 + [OH] | 109.4 |
| C-H | CSc1[c]cc(C(=O)O)cc1 + [H] | 112.5 |
| C-H | CSc1c[c]c(C(=O)O)cc1 + [H] | 113.7 |